Conformers (calculated, gas phase, atoms numbered as in the SMILES, hydrogens last, ±0.1 kcal/mol)

CS[C@@H]1CCC[C@@H]1C(C)=O

{"conformer": "1", "shape": "C1-S2-C3-C4 -168°; C6-C7-C8-C9 147°", "relative_energy_kcal_per_mol": 0.00}
{"conformer": "2", "shape": "C1-S2-C3-C4 59°; C6-C7-C8-C9 163°", "relative_energy_kcal_per_mol": 0.09}
{"conformer": "3", "shape": "C1-S2-C3-C4 -147°; C6-C7-C8-C9 -1°", "relative_energy_kcal_per_mol": 1.12}
{"conformer": "4", "shape": "C1-S2-C3-C4 59°; C6-C7-C8-C9 169°", "relative_energy_kcal_per_mol": 1.21}
{"conformer": "5", "shape": "C1-S2-C3-C4 -79°; C6-C7-C8-C9 -16°", "relative_energy_kcal_per_mol": 1.44}

CS[C@@H]1CCC[C@H]1C(C)=O

{"conformer": "1", "shape": "C1-S2-C3-C4 -174°; C6-C7-C8-C9 -84°", "relative_energy_kcal_per_mol": 0.00}
{"conformer": "2", "shape": "C1-S2-C3-C4 -63°; C6-C7-C8-C9 -169°", "relative_energy_kcal_per_mol": 0.01}
{"conformer": "3", "shape": "C1-S2-C3-C4 -73°; C6-C7-C8-C9 -75°", "relative_energy_kcal_per_mol": 0.23}
{"conformer": "4", "shape": "C1-S2-C3-C4 -173°; C6-C7-C8-C9 -157°", "relative_energy_kcal_per_mol": 0.85}
{"conformer": "5", "shape": "C1-S2-C3-C4 63°; C6-C7-C8-C9 -87°", "relative_energy_kcal_per_mol": 0.97}

CS[C@@H]1CCC[C@@H]1C(F)(F)F

{"conformer": "1", "shape": "C1-S2-C3-C4 -161°; C6-C7-C8-F9 -53°", "relative_energy_kcal_per_mol": 0.00}
{"conformer": "2", "shape": "C1-S2-C3-C4 -72°; C6-C7-C8-F9 -52°", "relative_energy_kcal_per_mol": 0.23}
{"conformer": "3", "shape": "C1-S2-C3-C4 45°; C6-C7-C8-F9 58°", "relative_energy_kcal_per_mol": 1.82}
{"conformer": "4", "shape": "C1-S2-C3-C4 53°; C6-C7-C8-F9 68°", "relative_energy_kcal_per_mol": 2.08}

CS[C@@H]1CCC[C@@H]1C(N)=O

{"conformer": "1", "shape": "C1-S2-C3-C4 38°; C6-C7-C8-N9 152°; C7-C8-N9-H22 21°", "relative_energy_kcal_per_mol": 0.00}
{"conformer": "2", "shape": "C1-S2-C3-C4 -72°; C6-C7-C8-N9 153°; C7-C8-N9-H22 17°", "relative_energy_kcal_per_mol": 0.22}
{"conformer": "3", "shape": "C1-S2-C3-C4 -166°; C6-C7-C8-N9 -177°; C7-C8-N9-H22 172°", "relative_energy_kcal_per_mol": 0.41}
{"conformer": "4", "shape": "C1-S2-C3-C4 -177°; C6-C7-C8-N9 -127°; C7-C8-N9-H22 -13°", "relative_energy_kcal_per_mol": 0.75}
{"conformer": "5", "shape": "C1-S2-C3-C4 54°; C6-C7-C8-N9 152°; C7-C8-N9-H22 166°", "relative_energy_kcal_per_mol": 1.09}